**Geometry, calculated (gas phase, Å, at the energy minimum)**

39
C12H21NO4S
S -2.7915 0.3401 2.1024
C 1.7876 0.7949 -1.6973
H -0.9036 -3.1252 0.2488
H -0.7507 -1.5427 2.8603
H 2.6119 1.5046 -1.7871
O -3.9956 -0.4282 2.2494
C 0.4404 0.8862 1.5958
H 1.6092 2.1885 0.3231
C -1.6529 -0.6358 1.1269
H 1.4666 -1.7225 1.5611
C -0.3569 -2.7661 1.1259
H -3.5736 1.3842 0.1318
C -1.2650 -1.8626 1.9521
H 2.6870 -0.4709 -0.2597
O 1.9394 -0.2238 -2.6935
H 0.8586 1.3402 -1.8845
C 1.7000 1.1974 0.7745
H -0.8154 0.8797 -0.1339
H -2.2916 2.3487 0.9452
H 1.7441 2.5038 -5.7908
H 0.1340 -1.0948 -1.1011
H -3.9381 2.2812 1.6286
H 1.5367 -2.6565 0.0811
O -2.1148 0.8255 3.2721
H -0.0257 1.7789 2.0062
H -2.2608 -0.9670 0.2791
H 2.0547 -0.5890 -4.6895
N 1.7994 1.4300 -4.2658
O 1.8294 1.5564 -5.6736
H -2.1682 -2.3888 2.2583
C 0.5433 -0.7716 -0.1403
C -0.4518 0.1468 0.5951
C 1.9348 0.2022 -3.9599
C 1.7767 0.1253 -0.3429
H -0.0822 -3.6444 1.7104
C 0.8883 -2.0136 0.6790
C -3.1753 1.7322 1.0812
H 0.6733 0.2427 2.4433
H 2.5982 1.2144 1.3882

Structure: CS(=O)(=O)[C@@H]1CCC[C@@H]2[C@@H](CO/C=N/O)CC[C@@H]21

39
C12H21NO4S
H -0.7079 -0.7901 -2.6965
S -2.2824 -2.3599 1.1242
C 0.2235 0.5169 -0.4298
C -3.5661 -3.1881 0.2316
H 2.9757 1.2375 -0.6179
O 0.9413 5.7669 0.4300
H 0.9141 5.9353 1.3731
H -2.2542 -0.8588 -0.6370
H 0.5925 -1.9611 -2.8287
C 0.4903 -0.8338 1.5635
H 1.7614 -0.9246 -0.9135
H 1.6905 0.7247 2.5490
C -0.5768 -0.3229 0.5781
H 1.2370 4.7028 -1.6665
H 2.5516 -0.1609 1.3084
C 0.0389 -1.3447 -2.1200
C 0.9759 -0.3620 -1.4277
O 1.9478 2.8618 -1.1955
H -4.1057 -3.7620 0.9812
H 0.0610 -2.8452 -0.5640
C -0.6669 -2.2388 -1.1045
H -3.1316 -3.8548 -0.5070
O -2.9144 -1.4563 2.0446
H -1.3395 -2.9286 -1.6165
H 1.4700 0.2687 -2.1678
H 0.0630 -1.0069 2.5484
N 1.4197 4.4366 0.3847
C 1.1440 1.2993 0.5153
O -1.3811 -3.3635 1.6176
C 1.5065 4.0692 -0.8303
H -4.2239 -2.4536 -0.2244
H 0.9013 -1.7865 1.2340
C 1.5794 0.2625 1.5700
H -1.2450 0.3480 1.1217
H 0.5433 2.0681 1.0038
C -1.4437 -1.3777 -0.1147
C 2.3333 1.9704 -0.1344
H 2.9138 2.5239 0.6036
H -0.4365 1.1884 -0.9856

Structure: CS(=O)(=O)[C@@H]1CCC[C@@H]2[C@H](CO/C=N/O)CC[C@@H]21

39
C12H21NO4S
H -2.2130 -0.8710 0.5259
C -1.4337 -1.4030 -0.0170
H -0.7690 2.8124 1.5317
H 4.0027 2.5992 -3.5158
C -0.2258 1.9047 1.2672
H 0.2060 -2.2822 5.1356
C 1.6990 0.7950 -3.9348
H -2.4011 -0.4982 -1.7529
O 3.0825 2.4035 -3.3290
H -0.7297 0.1296 -3.9444
O -1.7038 -1.8937 3.0994
H 1.2195 -0.3399 2.0305
C -0.5119 1.5190 -0.1788
C -0.4395 0.6372 -3.0202
C 0.1491 -0.4901 1.8563
H 1.3126 0.4837 -0.6106
H 1.4496 -0.1241 -4.4509
H -1.5599 -2.4577 0.2164
H -1.6846 0.5858 2.1642
H -0.3964 1.0678 3.2511
H 0.8396 2.1276 1.3787
H 0.0078 -0.5339 4.8589
N 2.8952 1.2131 -4.0514
S -0.2788 -1.8646 2.9202
H -1.5893 1.3651 -0.2970
C -0.2343 -0.3551 -1.8980
H 0.6799 -1.7046 0.1873
H 0.5219 -1.0804 -2.2151
C -0.6128 0.7789 2.2217
C 0.4488 -1.4503 4.4784
H -0.2286 2.3332 -0.8468
O 0.7350 1.4233 -3.2500
C -1.5262 -1.1129 -1.5324
O 0.3994 -3.0300 2.4250
H -1.6268 -2.0252 -2.1176
H -1.2177 1.3548 -2.7702
H 1.5254 -1.3629 4.3633
C 0.2452 0.2522 -0.5737
C -0.0361 -0.9067 0.3949

Structure: CS(=O)(=O)[C@@H]1CCC[C@@H]2[C@H](CO/C=N\O)CC[C@@H]21

31
C10H18O2S
C 0.9564 2.7463 0.4395
H -1.0926 -2.0846 -1.4867
H -1.7078 -3.3435 0.3012
H 2.9689 2.3679 -0.5064
H 2.9124 2.1429 1.2492
H 0.6303 3.1669 -0.5126
H 2.6326 -0.0202 -1.5433
O -2.1412 -0.4734 2.2754
H -2.2865 -3.2537 1.9832
C -0.9968 1.0936 -0.0180
C 1.6343 0.6929 0.1928
C 0.8506 -1.1915 -1.3185
C 1.6008 0.1366 -1.2187
H -0.9533 -0.5328 -2.2664
H -0.9668 1.5334 -1.0189
H 1.1725 0.8687 -1.9127
H 0.2052 1.1750 1.7581
C -2.2484 -2.7411 1.0246
C -0.6727 -1.0835 -1.3635
C 0.3209 1.3586 0.6900
C -1.4021 -0.3728 -0.2186
H -3.2527 -2.5059 0.6843
H -2.4703 -0.3839 -0.4554
S -1.3622 -1.2428 1.3458
H 2.0048 -0.0818 0.8626
H -1.7914 1.6038 0.5280
H 1.1529 -1.8285 -0.4867
H 0.8287 3.4989 1.2142
H 1.1507 -1.7025 -2.2358
C 2.3377 2.0652 0.3284
O -0.0147 -1.6081 1.6849

Structure: CS(=O)(=O)[C@@H]1CCC[C@H]2CC[C@H]2C1

35
C11H20O3S
H 3.3967 -2.8950 1.7185
O 2.6996 -1.0186 1.3626
H -0.7768 -2.6979 -0.6590
O -3.2783 1.7702 -1.5941
H -1.5427 3.6929 -0.4508
C 1.9506 0.2675 -0.4828
C 1.4119 -2.8467 0.7739
C -0.4018 -1.6768 -0.5626
C 0.5008 -1.6244 0.6644
C 1.1373 1.4922 -0.8975
C -0.2822 1.2489 -1.4025
H 0.8759 -3.7348 1.1043
H -0.6705 2.1800 -1.8157
H 1.8780 -3.0564 -0.1913
H -0.2716 0.5486 -2.2394
C 1.5107 -0.4486 0.7913
H -3.1482 3.8593 0.3038
H -1.7969 3.1880 1.2550
H 2.0646 -2.3954 2.7817
O -3.5728 1.1102 0.7824
C -2.2381 3.2654 0.2652
H -0.8050 0.8607 0.6741
C 2.4509 -2.3597 1.7567
H 1.6911 2.0070 -1.6846
H 2.0254 -0.4435 -1.3092
S -2.7532 1.6563 -0.2626
C -1.6127 -0.7523 -0.5054
H 0.1846 -1.4898 -1.4638
H -2.1883 -0.8471 -1.4287
H 2.9683 0.6022 -0.2790
C -1.2323 0.7156 -0.3218
H 1.0955 2.1861 -0.0512
H 1.1305 0.2967 1.4988
H -2.2643 -1.0543 0.3147
H -0.1364 -1.6064 1.5545

Structure: CS(=O)(=O)[C@@H]1CCC[C@@H]2OCC[C@@H]2CC1

35
C11H20O3S
C -0.2896 -1.3160 -1.0727
C -0.1993 2.0663 0.3603
O 2.1891 2.1579 0.6386
H 1.1133 0.5064 1.0893
H 1.7451 -1.3566 -0.3969
C 2.8988 1.0103 -1.2489
H -0.3984 2.3526 1.3954
H 3.9949 2.5978 -0.1917
H -0.0199 2.9944 -0.1885
C -0.9239 -1.1009 0.3140
S -1.7734 -2.6235 0.7347
C -2.3975 -2.3518 2.3672
H -1.2625 1.2084 -1.3049
H -2.8282 -0.2116 -0.0439
H -0.1383 -1.0459 1.0683
H -0.2965 -2.3811 -1.3067
O -0.7837 -3.6607 0.8235
C 1.1043 1.2770 0.3160
H -0.9071 -0.8332 -1.8308
H -1.5769 -2.0726 3.0230
H 3.1849 1.0691 -2.2980
C 1.4232 0.6539 -1.0570
H -2.8133 -3.3082 2.6756
H -3.1725 -1.5925 2.3458
H 3.5297 0.2694 -0.7541
C -1.8864 0.0876 0.4216
H 0.8437 1.1785 -1.8234
H -2.2577 2.0864 -0.1840
H -2.0968 0.2876 1.4750
C 1.1623 -0.8441 -1.1687
H 1.5586 -1.1849 -2.1281
C -1.4242 1.3840 -0.2406
C 2.9924 2.3345 -0.5206
O -2.8945 -2.7876 -0.1480
H 2.6002 3.1489 -1.1407

Structure: CS(=O)(=O)[C@@H]1CCC[C@@H]2OCC[C@H]2CC1